Calculated deprotonation enthalpies (isolated molecules, 298.15 K, ±1.9 kJ/mol)

C=CC(NC(C)=O)OC(=O)Cc1ccc(C)cc1

ion formed: atom; deprotonation enthalpy (kJ/mol)
C=CC(NC(C)=O)OC(=O)[CH-]c1ccc(C)cc1: C; 1443.2
C=CC([N-]C(C)=O)OC(=O)Cc1ccc(C)cc1: N; 1454.5
C=CC(NC([CH2-])=O)OC(=O)Cc1ccc(C)cc1: C; 1521.3

Nc1ccc(C=O)[nH]1

Nc1ccc(C=O)[n-]1: N; 1437.8
[NH-]c1ccc(C=O)[nH]1: N; 1456.6

NC1CCNC1

NC1CC[N-]C1: N; 1620.5
[NH-]C1CCNC1: N; 1631.1